**Enthalpies of homolysis of COC(=O)CC(=O)NCCl, computed (gas phase, 298.15 K, ±0.02 eV)**

bond: radicals formed | enthalpy of homolysis (eV)
- C-Cl: [CH2]NC(=O)CC(=O)OC + [Cl] | 3.369
- C-C: [CH2]C(=O)OC + O=[C]NCCl | 3.726
- C-O: [CH3] + [O]C(=O)CC(=O)NCCl | 3.930
- C-C: CO[C]=O + [CH2]C(=O)NCCl | 4.002
- C-H: COC(=O)[CH]C(=O)NCCl + [H] | 4.023
- C-H: COC(=O)CC(=O)N[CH]Cl + [H] | 4.103
- C-N: COC(=O)CC([NH])=O + [CH2]Cl | 4.216
- C-N: COC(=O)C[C]=O + [NH]CCl | 4.306
- C-H: [CH2]OC(=O)CC(=O)NCCl + [H] | 4.344
- C-O: C[O] + O=[C]CC(=O)NCCl | 4.428
- N-H: COC(=O)CC(=O)[N]CCl + [H] | 4.826